Bonds broken and formed, computed (gas phase, 298.15 K, bond dissociation enthalpies in kJ/mol, from a machine-learned potential, ±2 kJ/mol):

C#CCNC(=O)C(N)OC(C)=O + Cl (hydrogen chloride) → CCl (chloromethane) + C#CCNC(=O)C(N)OC=O; broken C-C in C#CCNC(=O)C(N)OC(C)=O 393, Cl-H in Cl (hydrogen chloride) 431; formed C-Cl in CCl (chloromethane) 350, C-H in C#CCNC(=O)C(N)OC=O 411; ΔH 824 - 761 = 63 kJ/mol

CC(=S)OCCF + S (hydrogen sulfide) → FCCS + CC(O)=S; broken C-O in CC(=S)OCCF 268, S-H in S (hydrogen sulfide) 380; formed C-S in FCCS 315, O-H in CC(O)=S 354; ΔH 648 - 669 = -21 kJ/mol